## Computed isomers (gas phase, 298.15 K)

### C15H17F2N3O2S (±1.4 kJ/mol)

{"isomer": "COC(=O)[C@]12SC[C@@]1(C#Cc1cnc[nH]1)N[C@H](C(F)F)C[C@H]2C", "relative_enthalpy_kj_per_mol": 0}
{"isomer": "COC(=O)[C@]12SC[C@]1(C#Cc1cnc[nH]1)N[C@H](C(F)F)C[C@@H]2C", "relative_enthalpy_kj_per_mol": 54}
{"isomer": "COC(=O)[C@]12SC[C@]1(C#Cc1cnc[nH]1)N[C@H](C(F)F)C[C@H]2C", "relative_enthalpy_kj_per_mol": 63}
{"isomer": "COC(=O)[C@]12SC[C@]1(C#Cc1cnc[nH]1)N[C@@H](C(F)F)C[C@@H]2C", "relative_enthalpy_kj_per_mol": 65}

### C10H10O3 (±2 kJ/mol)

{"isomer": "CC(=O)COC(=O)c1ccccc1", "relative_enthalpy_kj_per_mol": 0}
{"isomer": "O=C(/C=C\\O)OCc1ccccc1", "relative_enthalpy_kj_per_mol": 22}
{"isomer": "C=C/C=C(\\OC)C(=O)c1ccco1", "relative_enthalpy_kj_per_mol": 248}
{"isomer": "COCC(=C=O)Oc1ccccc1", "relative_enthalpy_kj_per_mol": 250}

### C12H11ClN4O2 (±3 kJ/mol)

{"isomer": "NC(=O)c1ccnc(Cc2ncc(Cl)cc2CO)n1", "relative_enthalpy_kj_per_mol": 0}
{"isomer": "N#C[C@H]1CN(C#Cc2[nH]cnc2Cl)CC[C@@H]1C(=O)O", "relative_enthalpy_kj_per_mol": 201}
{"isomer": "C=C[C@H](C=O)N[C@H]1c2cncnc2[C@@H](Cl)O[C@@H]1C#N", "relative_enthalpy_kj_per_mol": 251}

### C4H8N2O5 (±2 kJ/mol)

{"isomer": "O=C(NCCO)OC[N+](=O)[O-]", "relative_enthalpy_kj_per_mol": 0}
{"isomer": "N[C@H](CO)C(=O)OC[N+](=O)[O-]", "relative_enthalpy_kj_per_mol": 35}

### C4H12N2Si (±0.7 kJ/mol)

{"isomer": "C/N=C(/CN)C[SiH3]", "relative_enthalpy_kj_per_mol": 0}
{"isomer": "C/N=C(\\CN)C[SiH3]", "relative_enthalpy_kj_per_mol": 14}

### C3H9BN2O2 (±1.5 kJ/mol)

{"isomer": "NC[C@H]1C[N@@]1B(O)O", "relative_enthalpy_kj_per_mol": 0}
{"isomer": "CN(C)BC[N+](=O)[O-]", "relative_enthalpy_kj_per_mol": 452}

### C10H10ClNOS (±1 kJ/mol)

{"isomer": "C[S@](=O)C[C@H](C#N)c1ccc(Cl)cc1", "relative_enthalpy_kj_per_mol": 0}
{"isomer": "C[S@](=O)C[C@@H](C#N)c1ccc(Cl)cc1", "relative_enthalpy_kj_per_mol": 4}

### C8H16N2O3 (±1 kJ/mol)

{"isomer": "CCO[C@H]1OCCCN(C=O)[C@H]1N", "relative_enthalpy_kj_per_mol": 0}
{"isomer": "CCO[C@H]1OCCCN(C=O)[C@@H]1N", "relative_enthalpy_kj_per_mol": 1}